Acidities (computed, isolated molecules, 298.15 K, ±2 kJ/mol)

**O=C(F)CC1CCC1**

{"ion_formed": "O=C(F)[CH-]C1CCC1", "atom": "C", "deprotonation_enthalpy_kj_per_mol": 1498}

**COc1cnccc1OC(C)=O**

{"ion_formed": "[CH2-]C(=O)Oc1ccncc1OC", "atom": "C", "deprotonation_enthalpy_kj_per_mol": 1489}

**CC#CC(O)CC=O**

{"ion_formed": "CC#CC(O)[CH-]C=O", "atom": "C", "deprotonation_enthalpy_kj_per_mol": 1477}
{"ion_formed": "CC#CC([O-])CC=O", "atom": "O", "deprotonation_enthalpy_kj_per_mol": 1517}

**C#CCC1CN1NC(C)=O**

{"ion_formed": "C#CCC1CN1[N-]C(C)=O", "atom": "N", "deprotonation_enthalpy_kj_per_mol": 1455}
{"ion_formed": "[C-]#CCC1CN1NC(C)=O", "atom": "C", "deprotonation_enthalpy_kj_per_mol": 1534}
{"ion_formed": "C#CCC1CN1NC([CH2-])=O", "atom": "C", "deprotonation_enthalpy_kj_per_mol": 1544}

**CSCC#CCN**

{"ion_formed": "CSCC#CC[NH-]", "atom": "N", "deprotonation_enthalpy_kj_per_mol": 1622}

**CCCN(C)C(=O)CNC(C)=O**

{"ion_formed": "CCCN(C)C(=O)C[N-]C(C)=O", "atom": "N", "deprotonation_enthalpy_kj_per_mol": 1482}
{"ion_formed": "CCCN(C)C(=O)[CH-]NC(C)=O", "atom": "C", "deprotonation_enthalpy_kj_per_mol": 1520}
{"ion_formed": "[CH2-]C(=O)NCC(=O)N(C)CCC", "atom": "C", "deprotonation_enthalpy_kj_per_mol": 1550}